**Bond lengths and angles of CO[C@H]1CCC=C[C@@H]1C(F)(F)F, calculated (gas phase, atoms numbered as in the SMILES, hydrogens last)**

| bond | length (Å) |
| --- | --- |
| C1-O2 | 1.410 |
| O2-C3 | 1.418 |
| C3-C4 | 1.517 |
| C4-C5 | 1.522 |
| C5-C6 | 1.497 |
| C6=C7 | 1.333 |
| C7-C8 | 1.504 |
| C8-C9 | 1.514 |
| C9-F10 | 1.338 |
| C9-F11 | 1.339 |
| C9-F12 | 1.342 |
| C8-C3 | 1.539 |
| C1-H13 | 1.094 |
| C1-H14 | 1.093 |
| C1-H15 | 1.086 |
| C3-H16 | 1.095 |
| C4-H17 | 1.090 |
| C4-H18 | 1.089 |
| C5-H19 | 1.091 |
| C5-H20 | 1.092 |
| C6-H21 | 1.083 |
| C7-H22 | 1.082 |
| C8-H23 | 1.093 |

| angle | value (degrees) |
| --- | --- |
| C1-O2-C3 | 113.3 |
| O2-C3-C4 | 107.1 |
| O2-C3-C8 | 109.5 |
| C4-C3-C8 | 111.8 |
| C3-C4-C5 | 111.1 |
| C4-C5-C6 | 111.3 |
| C5-C6-C7 | 123.5 |
| C6-C7-C8 | 123.3 |
| C7-C8-C9 | 111.3 |
| C7-C8-C3 | 113.0 |
| C9-C8-C3 | 112.1 |
| C8-C9-F10 | 113.0 |
| C8-C9-F11 | 111.4 |
| C8-C9-F12 | 111.3 |